Distorted molecules: calculated positions (Å) and forces (eV/Å, ±0.009); atoms in the order of the SMILES, hydrogens last

**CC(=O)/C(=C\CC#N)C1CC1**

Energy above the relaxed shape: 0.596 eV

atom x y z Fx Fy Fz
C1 -0.553 1.199 -2.289 -0.036 0.005 0.014
C2 0.471 0.922 -1.221 0.010 -0.011 0.025
O3 1.627 1.281 -1.350 -0.008 -0.002 -0.014
C4 0.014 0.199 0.006 0.016 0.009 0.016
C5 0.754 0.200 1.127 0.047 0.037 -0.033
C6 2.095 0.859 1.316 0.003 0.006 0.016
C7 2.447 0.936 2.736 -3.233 -0.638 -13.985
N8 2.685 0.983 3.772 3.221 0.629 13.980
C9 -1.301 -0.498 -0.050 -0.027 0.015 0.001
C10 -1.550 -1.747 0.741 0.006 -0.003 0.033
C11 -1.407 -1.828 -0.752 -0.004 -0.009 -0.026
H12 -0.976 0.265 -2.658 0.004 0.003 0.001
H13 -0.082 1.744 -3.100 0.007 0.010 -0.014
H14 -1.377 1.785 -1.878 0.016 -0.016 -0.010
H15 0.355 -0.316 1.991 -0.011 -0.014 0.016
H16 2.113 1.857 0.884 -0.006 -0.021 -0.002
H17 2.873 0.302 0.792 -0.015 0.007 -0.002
H18 -2.157 0.153 -0.176 0.015 -0.013 0.000
H19 -0.739 -2.140 1.336 -0.017 0.004 -0.012
H20 -2.531 -1.883 1.167 0.003 0.001 -0.007
H21 -2.289 -2.022 -1.344 0.002 -0.001 0.004
H22 -0.492 -2.255 -1.136 0.006 0.002 0.002

Bond to hydrogen, length, relaxed length, force on H away from its neighbour:
C1–H12 1.090 1.090 -0.004
C1–H13 1.085 1.085 0.019
C1–H14 1.091 1.091 -0.024
C5–H15 1.083 1.083 0.023
C6–H16 1.088 1.088 -0.019
C6–H17 1.091 1.091 -0.013
C9–H18 1.083 1.083 -0.020
C10–H19 1.080 1.080 -0.021
C10–H20 1.078 1.078 -0.006
C11–H21 1.080 1.080 -0.004
C11–H22 1.080 1.080 0.004

**C=C(C)/C=C/c1cccc(C(=O)OC)c1**

Energy above the relaxed shape: 6.073 eV

atom x y z Fx Fy Fz
C1 3.314 -3.239 -0.909 -3.354 9.493 0.605
C2 2.056 -3.326 -0.498 -0.749 4.178 -0.150
C3 1.293 -4.494 -0.143 0.877 -1.766 -6.502
C4 1.363 -2.014 -0.375 -3.282 1.321 2.173
C5 0.072 -1.922 0.157 1.315 3.396 -1.499
C6 -0.771 -0.532 0.325 4.866 -4.578 -1.016
C7 -2.096 -0.655 0.698 -0.681 -3.900 0.902
C8 -2.855 0.374 0.959 4.099 5.129 -2.607
C9 -2.180 1.725 0.545 -12.488 -1.441 5.453
C10 -1.016 1.816 0.146 7.599 -4.340 -1.268
C11 -0.390 3.010 -0.027 4.082 7.634 -2.341
O12 0.775 3.226 -0.397 -1.676 -1.253 0.857
O13 -1.186 4.152 0.126 -1.029 -1.783 1.077
C14 -0.706 5.435 -0.075 7.270 -0.296 -2.128
C15 -0.094 0.597 0.076 -7.079 2.612 1.104
H16 3.751 -2.075 -1.031 -1.063 -3.579 0.106
H17 3.894 -3.957 -0.987 5.507 -6.650 -0.902
H18 2.014 -5.265 -0.325 0.085 -1.167 -0.117
H19 1.016 -4.609 0.770 -1.817 -0.055 5.915
H20 0.409 -4.721 -0.817 0.985 0.539 0.662
H21 1.731 -0.959 -0.442 0.924 -1.518 -0.567
H22 -0.491 -2.772 0.268 -1.347 -1.932 0.579
H23 -2.524 -1.689 0.884 0.792 1.205 -0.369
H24 -3.826 0.288 1.162 -3.596 0.108 1.087
H25 -2.897 2.611 0.843 1.905 -1.493 -1.139
H26 -0.137 5.464 -1.157 -1.765 0.130 2.241
H27 0.330 5.781 0.579 -3.143 -1.241 -1.091
H28 -1.450 6.149 0.000 -1.526 0.993 0.248
H29 0.792 0.841 -0.274 4.293 0.254 -1.319

Bond to hydrogen, length, relaxed length, force on H away from its neighbour:
C1–H16 1.249 1.082 -3.717
C1–H17 0.926 1.081 8.679
C3–H18 1.071 1.087 0.917
C3–H19 0.961 1.090 6.150
C3–H20 1.135 1.090 -1.269
C4–H21 1.119 1.084 -1.093
C5–H22 1.026 1.084 2.403
C7–H23 1.134 1.082 -1.458
C8–H24 0.996 1.080 3.719
C9–H25 1.178 1.078 -2.570
C14–H26 1.223 1.086 -2.801
C14–H27 1.273 1.087 -3.455
C14–H28 1.034 1.084 1.802
C15–H29 0.983 1.080 4.400

**NCc1cccc(F)c1**

Energy above the relaxed shape: 0.294 eV

atom x y z Fx Fy Fz
N1 -0.473 -1.110 -2.364 -0.014 0.016 0.009
C2 0.413 -0.089 -1.814 0.074 0.007 -0.010
C3 0.180 0.104 -0.337 0.001 0.059 0.324
C4 1.239 0.438 0.505 0.606 0.371 1.547
C5 1.092 0.675 1.913 -5.440 -1.669 -4.189
C6 -0.250 0.536 2.400 1.700 0.324 0.220
C7 -1.285 0.199 1.547 0.294 0.035 -0.058
F8 -2.523 0.076 2.057 0.024 0.013 0.031
C9 -1.103 -0.019 0.195 -0.011 -0.001 -0.025
H10 -0.226 -2.021 -2.000 0.005 -0.011 0.006
H11 -0.376 -1.155 -3.369 0.003 0.001 -0.001
H12 1.478 -0.295 -1.970 -0.022 0.010 0.002
H13 0.193 0.847 -2.331 -0.004 -0.007 0.002
H14 2.237 0.523 0.097 0.018 -0.028 -0.167
H15 1.854 0.911 2.506 2.924 0.901 2.270
H16 -0.447 0.691 3.451 -0.163 -0.022 0.032
H17 -1.937 -0.289 -0.435 0.004 -0.001 0.006

Bond to hydrogen, length, relaxed length, force on H away from its neighbour:
N1–H10 1.012 1.012 0.013
N1–H11 1.011 1.011 0.001
C2–H12 1.096 1.096 -0.024
C2–H13 1.092 1.092 -0.006
C4–H14 1.082 1.082 0.077
C5–H15 0.994 1.081 3.810
C6–H16 1.080 1.080 0.058
C9–H17 1.080 1.080 -0.006

**CSC/C(=N\O)c1ccc(C)cc1**

Energy above the relaxed shape: 1.450 eV

atom x y z Fx Fy Fz
C1 -3.864 0.144 0.357 0.409 -2.973 2.901
S2 -2.809 1.474 0.280 0.027 3.430 -2.352
C3 -1.574 1.311 1.489 0.196 -1.493 2.423
C4 -0.820 0.041 1.286 1.011 -4.494 0.956
N5 -1.097 -1.196 1.917 0.779 5.286 -2.075
O6 -2.097 -0.971 2.888 -0.035 -1.365 -0.092
C7 0.346 -0.007 0.320 -1.257 -0.156 0.760
C8 1.226 -1.137 0.300 -3.027 2.114 0.790
C9 2.206 -1.124 -0.575 4.402 -2.217 -1.807
C10 2.495 -0.110 -1.495 0.439 -0.268 0.128
C11 3.679 -0.144 -2.432 -0.670 -1.575 1.760
C12 1.632 0.930 -1.475 -1.593 0.019 1.467
C13 0.548 1.038 -0.583 0.525 -1.071 0.588
H14 -4.437 0.077 1.315 0.575 -0.031 -0.631
H15 -4.567 0.192 -0.400 -1.165 0.427 -1.709
H16 -3.268 -0.784 0.212 -0.612 0.278 0.217
H17 -0.887 2.165 1.470 -0.467 -0.128 -0.167
H18 -2.084 1.240 2.472 0.572 0.320 -0.355
H19 -2.242 -1.903 3.130 -0.220 0.752 0.222
H20 1.013 -1.957 0.917 -0.035 -0.830 0.835
H21 2.933 -1.983 -0.558 -0.830 0.754 -0.087
H22 3.746 -1.101 -2.893 -0.152 -0.768 -0.641
H23 4.621 -0.044 -1.952 0.715 0.283 0.882
H24 3.630 0.592 -3.143 -0.331 1.746 -1.804
H25 1.700 1.715 -2.112 0.653 2.169 -2.059
H26 -0.091 1.914 -0.589 0.087 -0.208 -0.151

Bond to hydrogen, length, relaxed length, force on H away from its neighbour:
C1–H14 1.118 1.086 -0.833
C1–H15 1.034 1.088 2.063
C1–H16 1.112 1.087 -0.588
C3–H17 1.096 1.089 -0.389
C3–H18 1.110 1.085 -0.598
O6–H19 0.974 0.959 -0.632
C8–H20 1.048 1.080 1.148
C9–H21 1.125 1.083 -1.113
C11–H22 1.064 1.089 0.959
C11–H23 1.062 1.090 1.060
C11–H24 1.025 1.089 2.522
C12–H25 1.013 1.083 3.019
C13–H26 1.084 1.080 -0.218

**COc1ccc(C[C@@H](N)Cl)cc1**

Energy above the relaxed shape: 0.291 eV

atom x y z Fx Fy Fz
C1 0.544 -3.190 -2.565 -0.003 -0.039 0.021
O2 1.395 -2.218 -1.990 -0.048 -0.015 0.005
C3 0.862 -1.430 -1.018 -0.139 0.157 0.208
C4 -0.453 -1.512 -0.569 -1.220 0.549 0.998
C5 -0.974 -0.653 0.460 6.644 0.427 -2.211
C6 -0.045 0.296 1.001 -1.530 -0.738 -0.081
C7 -0.530 1.247 2.059 0.111 0.100 0.064
C8 -1.058 2.568 1.512 0.011 0.037 0.022
N9 -0.122 3.211 0.674 0.009 -0.027 0.012
Cl10 -2.682 2.253 0.673 -0.008 -0.006 0.004
C11 1.276 0.354 0.542 -0.253 -0.182 -0.082
C12 1.728 -0.492 -0.456 0.018 -0.007 -0.014
H13 1.144 -3.714 -3.301 -0.004 0.007 0.005
H14 -0.313 -2.727 -3.056 0.003 0.007 0.002
H15 0.190 -3.899 -1.812 0.009 0.023 -0.028
H16 -1.140 -2.233 -0.985 0.063 -0.100 -0.120
H17 -1.917 -0.714 0.770 -3.592 -0.229 1.177
H18 0.295 1.502 2.728 -0.017 0.025 0.019
H19 -1.316 0.786 2.655 0.019 0.009 -0.001
H20 -1.342 3.230 2.324 -0.001 -0.014 -0.014
H21 -0.473 4.087 0.318 -0.017 0.026 -0.007
H22 0.144 2.621 -0.104 -0.001 -0.004 -0.004
H23 1.957 1.074 0.977 -0.049 -0.003 0.023
H24 2.748 -0.449 -0.809 -0.003 -0.003 0.002

Bond to hydrogen, length, relaxed length, force on H away from its neighbour:
C1–H13 1.085 1.085 -0.009
C1–H14 1.091 1.091 0.000
C1–H15 1.093 1.093 -0.037
C4–H16 1.079 1.079 0.073
C5–H17 0.995 1.082 3.787
C7–H18 1.092 1.092 0.005
C7–H19 1.089 1.089 -0.018
C8–H20 1.085 1.085 -0.019
N9–H21 1.009 1.009 0.031
N9–H22 1.012 1.012 0.005
C11–H23 1.082 1.082 -0.024
C12–H24 1.080 1.080 -0.004

**Cc1cccc(Br)c1**

Energy above the relaxed shape: 1.092 eV

atom x y z Fx Fy Fz
C1 -1.880 -1.187 -0.327 0.780 1.011 1.362
C2 -0.617 -0.294 0.062 -2.236 -6.719 -12.670
C3 -0.433 0.267 1.138 0.813 4.070 8.369
C4 0.727 0.995 1.371 1.306 0.732 0.063
C5 1.705 1.102 0.388 -0.360 0.226 0.974
C6 1.489 0.466 -0.826 -0.603 -0.703 -0.863
Br7 2.802 0.595 -2.182 0.087 0.041 -0.026
C8 0.335 -0.263 -1.073 0.215 1.098 2.317
H9 -1.720 -2.224 -0.031 0.102 0.061 0.031
H10 -2.720 -0.803 0.248 -0.210 -0.147 -0.038
H11 -2.154 -1.183 -1.380 0.344 0.288 0.037
H12 -1.188 0.195 1.909 0.037 0.097 0.203
H13 0.874 1.487 2.323 0.046 0.009 -0.031
H14 2.609 1.666 0.558 -0.003 0.007 0.019
H15 0.198 -0.742 -2.032 -0.318 -0.072 0.254

Bond to hydrogen, length, relaxed length, force on H away from its neighbour:
C1–H9 1.090 1.090 -0.035
C1–H10 1.088 1.088 0.090
C1–H11 1.088 1.088 -0.121
C3–H12 1.082 1.082 0.112
C4–H13 1.082 1.082 -0.017
C5–H14 1.079 1.079 0.004
C8–H15 1.081 1.081 -0.153